# Vibrations (computed, isolated molecules, harmonic)

## COC(=O)[C@H]1C[C@H]([C@](C)(C(F)F)[C@@H]2CC[C@@H](N)[C@H](F)O2)CO1, C14H22F3NO4

Harmonic vibrations (cm^-1): 18, 33, 34, 50, 56, 66, 97, 128, 141, 153, 160, 174, 196, 206, 219, 227, 250, 260, 270, 281, 287, 316, 322, 336, 353, 375, 398, 408, 442, 478, 491, 510, 555, 570, 592, 630, 671, 738, 741, 799, 847, 859, 866, 886, 890, 927, 931, 946, 952, 972, 1002, 1010, 1020, 1038, 1056, 1072, 1089, 1100, 1106, 1121, 1137, 1145, 1154, 1161, 1166, 1170, 1186, 1196, 1208, 1216, 1232, 1243, 1251, 1271, 1272, 1282, 1306, 1322, 1326, 1343, 1357, 1361, 1372, 1387, 1401, 1405, 1408, 1411, 1414, 1418, 1426, 1433, 1448, 1479, 1487, 1496, 1500, 1502, 1508, 1512, 1515, 1536, 1662, 1799, 2979, 2986, 3011, 3052, 3054, 3055, 3059, 3061, 3066, 3084, 3105, 3106, 3113, 3117, 3135, 3138, 3141, 3148, 3148, 3182, 3496, 3588
Zero-point energy: 230.7 kcal/mol
Entropy at 298.15 K (vibrations below 60 cm^-1 counted as 60): 646.8 J/(mol K)
Rotational constants (GHz): 0.490, 0.151, 0.131

## C#Cc1nc(CN)co1, C6H6N2O

Harmonic vibrations (cm^-1): 72, 108, 137, 190, 251, 337, 397, 449, 534, 566, 643, 657, 689, 720, 754, 787, 892, 919, 971, 1012, 1113, 1141, 1161, 1222, 1300, 1345, 1380, 1400, 1491, 1566, 1630, 1672, 2190, 3060, 3107, 3297, 3463, 3497, 3580
Zero-point energy: 71.1 kcal/mol
Entropy at 298.15 K (vibrations below 60 cm^-1 counted as 60): 377.2 J/(mol K)
Rotational constants (GHz): 4.295, 0.976, 0.828